Computed enthalpies of homolysis (isolated molecules, 298.15 K, machine-learned potential, ±2 kJ/mol):

**CC(=O)NCOc1cccc(Cl)c1**

bond: radicals formed | enthalpy of homolysis (kJ/mol)
C-H: CC(=O)NCOc1[c]c(Cl)ccc1 + hydrogen atom, [H] | 484
C-H: CC(=O)NCOc1cc[c]c(Cl)c1 + hydrogen atom, [H] | 483
C-H: CC(=O)NCOc1[c]ccc(Cl)c1 + hydrogen atom, [H] | 479
C-H: CC(=O)NCOc1c[c]cc(Cl)c1 + hydrogen atom, [H] | 472
N-H: CC(=O)[N]COc1cccc(Cl)c1 + hydrogen atom, [H] | 457
C-O: CC(=O)NC[O] + Clc1c[c]ccc1 | 427
C-H: [CH2]C(=O)NCOc1cccc(Cl)c1 + hydrogen atom, [H] | 413
C-N: CC([NH])=O + [CH2]Oc1cccc(Cl)c1 | 405
C-N: acetyl radical, C[C]=O + [NH]COc1cccc(Cl)c1 | 405
C-Cl: CC(=O)NCOc1c[c]ccc1 + chlorine atom, [Cl] | 405
C-H: CC(=O)N[CH]Oc1cccc(Cl)c1 + hydrogen atom, [H] | 401
C-C: methyl radical, [CH3] + O=[C]NCOc1cccc(Cl)c1 | 375
C-O: [CH2]NC(C)=O + [O]c1cccc(Cl)c1 | 270

**CS(=O)(=O)COc1cccc(Cl)c1**

C-H: CS(=O)(=O)COc1cc[c]c(Cl)c1 + hydrogen atom, [H] | 483
C-H: CS(=O)(=O)COc1[c]c(Cl)ccc1 + hydrogen atom, [H] | 481
C-H: CS(=O)(=O)COc1[c]ccc(Cl)c1 + hydrogen atom, [H] | 476
C-H: CS(=O)(=O)COc1c[c]cc(Cl)c1 + hydrogen atom, [H] | 473
C-H: [CH2]S(=O)(=O)COc1cccc(Cl)c1 + hydrogen atom, [H] | 441
C-O: CS(=O)(=O)C[O] + Clc1c[c]ccc1 | 426
C-H: CS(=O)(=O)[CH]Oc1cccc(Cl)c1 + hydrogen atom, [H] | 406
C-Cl: CS(=O)(=O)COc1c[c]ccc1 + chlorine atom, [Cl] | 405
C-S: methyl radical, [CH3] + O=[S](=O)COc1cccc(Cl)c1 | 302
C-O: [CH2]S(C)(=O)=O + [O]c1cccc(Cl)c1 | 278
C-S: C[S](=O)=O + [CH2]Oc1cccc(Cl)c1 | 276

**Cc1ccc(C2CC2)nc1**

C-H: Cc1c[c]c(C2CC2)nc1 + hydrogen atom, [H] | 471
C-H: Cc1[c]cc(C2CC2)nc1 + hydrogen atom, [H] | 467
C-C: Cc1cc[c]nc1 + [CH]1CC1 | 463
C-H: Cc1ccc(C2[CH]C2)nc1 + hydrogen atom, [H] | 460
C-H: Cc1[c]nc(C2CC2)cc1 + hydrogen atom, [H] | 446
C-C: methyl radical, [CH3] + [c]1ccc(C2CC2)nc1 | 436
C-H: Cc1ccc([C]2CC2)nc1 + hydrogen atom, [H] | 423
C-H: [CH2]c1ccc(C2CC2)nc1 + hydrogen atom, [H] | 374

**C=COC(=O)CCCl**

C-H: [CH]=COC(=O)CCCl + hydrogen atom, [H] | 479
C-H: C=[C]OC(=O)CCCl + hydrogen atom, [H] | 473
C-O: vinyl radical, [CH]=C + [O]C(=O)CCCl | 426
C-H: C=COC(=O)C[CH]Cl + hydrogen atom, [H] | 410
C-H: C=COC(=O)[CH]CCl + hydrogen atom, [H] | 397
C-C: C=CO[C]=O + [CH2]CCl | 388
C-C: [CH2]C(=O)OC=C + [CH2]Cl | 352
C-Cl: [CH2]CC(=O)OC=C + chlorine atom, [Cl] | 351
C-O: C=C[O] + O=[C]CCCl | 320